Calculated enthalpies of isomers (isolated molecules, 298.15 K, ±0.01 eV):

**C4H8N2O**

{"isomer": "CC(=O)C/C=N\\N", "relative_enthalpy_ev": 0.000}
{"isomer": "CC(=O)C/C=N/N", "relative_enthalpy_ev": 0.025}

**C7H13NO2**

{"isomer": "NC(=O)[C@@H]1CCCC[C@H]1O", "relative_enthalpy_ev": 0.005}
{"isomer": "NC(=O)[C@@H]1CCCC[C@@H]1O", "relative_enthalpy_ev": 0.000}

**C17H22N3O2P**

{"isomer": "CP(C)[C@@]1(NO)C[C@@H]2CC[C@@H](NC(=O)c3ccc(C#N)cc3)[C@@H]21", "relative_enthalpy_ev": 0.000}
{"isomer": "CP(C)[C@@]1(NO)C[C@@H]2CC[C@H](NC(=O)c3ccc(C#N)cc3)[C@H]21", "relative_enthalpy_ev": 0.928}
{"isomer": "CP(C)[C@@]1(NO)C[C@@H]2CC[C@@H](NC(=O)c3ccc(C#N)cc3)[C@H]21", "relative_enthalpy_ev": 0.891}

**C11H17N3O2**

{"isomer": "CCO[C@@H]1C[C@H](Cc2ncccn2)OCN1", "relative_enthalpy_ev": 0.049}
{"isomer": "CCO[C@@H]1C[C@@H](Cc2ncccn2)OCN1", "relative_enthalpy_ev": 0.000}